## Conformers of NC[C@@H]1[C@@H]2CCC[C@H]12 (calculated, isolated molecules, atoms numbered as in the SMILES, hydrogens last, from a machine-learned potential, ±0.004 eV)

| conformer | shape | energy above the lowest (eV) |
| --- | --- | --- |
| 1 | H9-N1-C2-C3 61°; N1-C2-C3-C4 153° | 0.000 |
| 2 | H9-N1-C2-C3 57°; N1-C2-C3-C4 146° | 0.027 |
| 3 | H9-N1-C2-C3 58°; N1-C2-C3-C4 -82° | 0.039 |